Distorted molecules, computed positions (Å) and forces (eV/Å, ±0.009). Atoms in the order of the SMILES, hydrogens last

# NCNC(=O)Nc1ccco1

Energy above the relaxed shape: 0.39 eV

atom x y z Fx Fy Fz
N1 1.01 2.58 0.06 3.17 -0.13 2.63
C2 0.11 2.54 1.20 -1.38 -2.30 -1.49
N3 -1.13 1.92 0.67 0.43 0.75 0.71
C4 -1.25 0.57 0.36 0.35 0.32 -0.04
O5 -2.32 -0.01 0.39 -0.18 -0.12 0.05
N6 -0.06 0.01 0.00 0.66 -0.91 -0.45
C7 0.01 -1.33 -0.40 2.10 1.17 -0.42
C8 -0.81 -2.38 -0.53 -0.08 -0.87 0.03
C9 -0.02 -3.50 -1.00 2.09 1.98 -0.04
C10 1.27 -2.97 -1.15 -1.86 -0.93 0.11
O11 1.31 -1.67 -0.81 -1.31 0.48 0.58
H12 0.72 3.23 -0.61 -1.05 1.34 -1.45
H13 1.90 2.99 0.44 -0.94 -0.79 -0.80
H14 -0.18 3.47 1.60 -0.18 1.10 0.47
H15 0.55 1.90 1.98 0.12 0.26 -0.16
H16 -1.97 2.28 1.06 -0.40 0.03 0.13
H17 0.73 0.64 -0.23 -0.83 -0.58 0.23
H18 -1.83 -2.37 -0.26 -0.61 -0.03 0.07
H19 -0.31 -4.49 -1.22 -0.30 -0.60 -0.07
H20 2.19 -3.38 -1.50 0.19 -0.19 -0.08

# FC(F)(F)[C@H]1C=CCCC1

Energy above the relaxed shape: 0.71 eV

atom x y z Fx Fy Fz
F1 -1.23 -2.39 0.46 0.72 0.19 -1.12
C2 -0.52 -2.13 -0.67 -0.66 -1.65 -0.34
F3 -1.34 -2.42 -1.73 0.37 0.59 0.92
F4 0.46 -3.09 -0.77 -0.72 1.45 0.53
C5 -0.01 -0.68 -0.72 -0.68 -3.08 -0.04
C6 -1.14 0.24 -0.71 -1.62 2.77 0.74
C7 -1.14 1.38 0.06 -0.74 -1.40 -1.63
C8 0.06 1.79 0.85 -2.07 1.83 -0.26
C9 1.24 1.03 0.51 1.78 -1.95 -1.09
C10 0.93 -0.49 0.37 -0.14 1.49 4.45
H11 0.53 -0.71 -1.63 0.59 0.47 -1.51
H12 -2.02 0.01 -1.32 0.47 0.06 0.28
H13 -2.03 2.05 0.02 0.80 -0.63 0.15
H14 -0.21 1.74 1.89 0.06 -0.22 0.81
H15 0.19 2.86 0.67 0.20 -0.12 0.06
H16 2.01 1.16 1.24 0.58 0.07 0.70
H17 1.70 1.37 -0.42 -0.30 0.00 -0.01
H18 0.45 -0.80 1.42 0.77 0.49 -2.28
H19 1.82 -1.08 0.31 0.57 -0.35 -0.37

# COC(=O)[C@H]1CCC=C1[SiH3]

Energy above the relaxed shape: 1.37 eV

atom x y z Fx Fy Fz
C1 0.41 -1.48 2.80 0.38 -0.91 2.02
O2 -0.30 -0.73 1.87 0.52 1.94 -1.55
C3 0.47 0.21 1.17 1.55 -0.39 1.20
O4 1.67 0.38 1.41 -3.03 -0.41 -0.70
C5 -0.41 0.92 0.13 2.20 -1.57 0.02
C6 0.30 2.05 -0.54 2.71 0.09 0.82
C7 0.98 1.48 -1.83 0.67 2.17 0.92
C8 0.15 0.27 -1.98 6.38 1.06 -10.35
C9 -0.52 -0.09 -1.04 -6.10 -2.56 8.05
Si10 -1.61 -1.58 -0.99 0.49 -1.57 -0.12
H11 1.20 -2.06 2.33 -0.11 0.10 0.08
H12 -0.33 -2.15 3.29 0.52 0.36 -0.51
H13 0.86 -0.86 3.62 -0.32 -0.30 -0.94
H14 -1.31 1.14 0.63 -1.34 0.37 0.34
H15 1.06 2.55 0.09 -0.25 -0.54 0.01
H16 -0.36 2.82 -0.72 -1.68 1.50 -0.96
H17 0.95 2.32 -2.61 -0.03 -1.68 0.61
H18 2.07 1.23 -1.62 -1.33 0.22 -0.38
H19 0.33 -0.36 -2.93 -0.65 0.86 1.45
H20 -2.93 -1.28 -0.44 -0.19 0.15 0.09
H21 -1.74 -2.03 -2.43 0.01 0.08 0.66
H22 -1.03 -2.76 -0.13 -0.40 1.02 -0.76

# OCCC[C@H](F)c1ccccc1

Energy above the relaxed shape: 0.38 eV

atom x y z Fx Fy Fz
O1 2.82 -2.13 -0.09 0.00 -0.01 -0.01
C2 2.40 -0.85 0.36 0.00 0.02 -0.01
C3 1.24 -0.92 1.33 0.01 0.00 0.00
C4 0.04 -1.74 0.85 0.01 0.00 -0.04
C5 -0.59 -1.29 -0.46 -0.05 -0.02 0.06
F6 0.29 -1.60 -1.51 0.01 0.02 -0.02
C7 -0.93 0.17 -0.51 0.05 -0.48 0.09
C8 -1.88 0.67 0.38 -0.01 0.00 0.02
C9 -2.21 2.02 0.39 -0.33 0.05 0.33
C10 -1.58 2.89 -0.51 -1.68 0.04 1.81
C11 -0.69 2.33 -1.33 3.10 4.10 -4.43
C12 -0.32 1.04 -1.40 -0.06 -2.26 0.65
H13 2.21 -2.40 -0.77 0.00 0.00 0.01
H14 2.16 -0.22 -0.49 0.00 -0.01 0.01
H15 3.26 -0.41 0.86 -0.01 0.00 0.00
H16 0.92 0.10 1.56 0.00 0.00 0.00
H17 1.59 -1.36 2.27 0.00 0.00 0.01
H18 0.33 -2.79 0.73 0.00 -0.01 0.01
H19 -0.74 -1.72 1.61 -0.02 0.00 0.01
H20 -1.48 -1.88 -0.65 0.00 -0.01 0.00
H21 -2.37 0.00 1.08 0.00 0.01 -0.01
H22 -2.94 2.39 1.08 -0.03 -0.04 0.05
H23 -1.84 3.94 -0.51 0.15 -0.07 -0.14
H24 -0.16 3.06 -2.10 -1.13 -1.54 1.62
H25 0.41 0.66 -2.10 -0.03 0.20 -0.02

# [N-]=[N+]=NC(=O)c1ccc(S)cc1

Energy above the relaxed shape: 1.14 eV

atom x y z Fx Fy Fz
N1 2.59 4.44 0.00 -1.69 -1.75 -0.50
N2 1.86 3.57 -0.16 2.50 2.23 0.91
N3 1.07 2.65 -0.33 -1.04 0.37 -0.86
C4 1.36 1.46 0.36 3.66 2.56 1.26
O5 2.34 1.36 1.08 -0.69 -0.03 -0.39
C6 0.45 0.49 0.08 -2.53 -7.07 1.95
C7 -0.68 0.56 -0.69 -1.03 0.43 -1.62
C8 -1.56 -0.53 -0.90 -1.37 1.93 -2.14
C9 -1.35 -1.75 -0.30 -0.35 -0.12 0.79
S10 -2.53 -2.99 -0.61 0.06 -0.62 0.16
C11 -0.32 -1.91 0.65 1.30 3.11 -0.93
C12 0.59 -0.83 0.83 -3.86 1.10 -3.62
H13 -0.88 1.47 -1.27 0.04 -0.32 0.42
H14 -2.46 -0.34 -1.66 2.13 -0.69 1.92
H15 -1.94 -3.87 0.23 -0.28 -0.03 -0.23
H16 -0.21 -2.82 1.18 0.20 -0.85 0.51
H17 1.37 -0.98 1.43 2.94 -0.25 2.35

# C=C[C@H](Br)OC/C=C/c1ccccc1

Energy above the relaxed shape: 0.34 eV

atom x y z Fx Fy Fz
C1 -0.66 2.62 4.10 0.03 -0.03 -0.02
C2 0.20 1.71 3.64 -0.02 0.02 0.00
C3 0.60 1.61 2.22 0.04 -0.03 0.00
Br4 2.61 1.85 2.16 -0.02 0.00 0.00
O5 -0.03 2.53 1.44 -0.01 -0.01 -0.07
C6 0.18 2.38 0.03 0.17 -0.11 0.00
C7 -0.33 1.08 -0.49 -2.37 1.33 0.96
C8 0.38 0.13 -1.03 6.04 0.30 -0.81
C9 0.09 -1.14 -1.59 -1.20 -1.05 -0.28
C10 -1.21 -1.65 -1.50 -0.12 -0.38 -0.16
C11 -1.54 -2.88 -2.05 -0.02 0.00 0.02
C12 -0.57 -3.62 -2.72 -0.04 0.04 0.02
C13 0.73 -3.14 -2.82 0.00 -0.01 0.01
C14 1.05 -1.91 -2.25 0.08 0.19 0.08
H15 -1.11 3.34 3.44 -0.01 0.01 -0.01
H16 -0.92 2.65 5.14 -0.01 0.00 0.02
H17 0.66 0.99 4.30 0.00 0.00 0.00
H18 0.51 0.59 1.82 0.00 0.01 0.00
H19 -0.35 3.22 -0.41 -0.03 -0.02 -0.02
H20 1.25 2.48 -0.18 0.00 -0.02 -0.01
H21 -1.39 0.91 -0.41 -0.22 0.27 0.15
H22 1.54 0.38 -1.09 -2.31 -0.52 0.11
H23 -1.98 -1.08 -0.98 0.02 0.01 -0.01
H24 -2.55 -3.25 -1.96 -0.02 -0.02 -0.01
H25 -0.82 -4.58 -3.15 0.00 -0.01 0.00
H26 1.49 -3.71 -3.33 0.00 0.02 0.02
H27 2.06 -1.53 -2.33 0.02 0.03 0.00